Tautomeric equilibria, calculated (isolated molecules, 298.15 K, ±1.7 to 4 kJ/mol)

| tautomer A | tautomer B | ΔH (A to B) (kJ/mol) | ΔG (A to B) (kJ/mol) | B at equilibrium (%) |
| --- | --- | --- | --- | --- |
| C=C(O)OC1CCN=N1 | CC(=O)OC1CCN=N1 | -105 | -109 | >99 |
| CC(=O)C1=NNC(=CCC2Cc3cnoc3CCO2)N1 | CC(=O)c1nnc(CCC2Cc3cnoc3CCO2)[nH]1 | -89 | -87 | >99 |
| C=C(O)c1nnc(CCC2Cc3cnoc3CCO2)[nH]1 | CC(=O)c1nnc(CCC2Cc3cnoc3CCO2)[nH]1 | -66 | -69 | >99 |
| CC(O)=C1N=NC(CCC2Cc3cnoc3CCO2)=N1 | CC(=O)c1nnc(CCC2Cc3cnoc3CCO2)[nH]1 | -83 | -89 | >99 |
| CC(=O)C1=NC(=CCC2Cc3cnoc3CCO2)NN1 | CC(=O)c1nnc(CCC2Cc3cnoc3CCO2)[nH]1 | -135 | -136 | >99 |